**Effects of one substituent (computed, gas phase, 298.15 K, machine-learned potential, ±0.6 kcal/mol)**

Addition of hydrogen cyanide to the carbonyl group with C#N

| substituent | molecule | product | reaction enthalpy (kcal/mol) |
| --- | --- | --- | --- |
| methoxymethyl | COCCC(=O)CC(O)S | COCCC(O)(C#N)CC(O)S | -11.2 |
| H | CC(=O)CC(O)S | CC(O)(C#N)CC(O)S | -12.3 |
| hydroxy | O=C(CO)CC(O)S | N#CC(O)(CO)CC(O)S | -11.4 |
| bromo | O=C(CBr)CC(O)S | N#CC(O)(CBr)CC(O)S | -13.4 |
| methoxy | COCC(=O)CC(O)S | COCC(O)(C#N)CC(O)S | -12.0 |

Bond dissociation enthalpy

| substituent | molecule | product | bond dissociation enthalpy (kcal/mol) |
| --- | --- | --- | --- |
| 2-thienyl | COC(O)C(=O)Cc1cccs1 | CO[CH]O + O=[C]Cc1cccs1 | 83.0 |
| hydroxy | COC(O)C(=O)CO | CO[CH]O + O=[C]CO | 83.0 |
| isopropyl | COC(O)C(=O)CC(C)C | CO[CH]O + CC(C)C[C]=O | 81.7 |
| carbamoyl | COC(O)C(=O)CC(N)=O | CO[CH]O + NC(=O)C[C]=O | 82.1 |
| dihydroxyboryl | COC(O)C(=O)CB(O)O | CO[CH]O + O=[C]CB(O)O | 83.3 |